Computed heats of reaction (isolated molecules, 298.15 K, ±0.7 kcal/mol)

{"reaction": "O=C1NC(=O)C(CF)C1CO + chlorine (ClCl) → O=C1NC(=O)C(C(F)Cl)C1CO + hydrogen chloride (Cl)", "type": "chlorination of a saturated carbon", "heat_of_reaction_kcal_per_mol": -30.1, "gibbs_energy_of_reaction_kcal_per_mol": -29.5}